## Effects of one substituent (computed, isolated molecules, 298.15 K, ±0.5 kcal/mol)

### Bond dissociation enthalpy

substituent	molecule	product	bond dissociation enthalpy (kcal/mol)
2-furyl	O=C(O)Cc1cc(-c2ccco2)n[nH]1	O=C(O)CC1=CC(c2ccco2)=N[N]1 + [H]	97.4
acetamido	CC(=O)Nc1cc(CC(=O)O)[nH]n1	CC(=O)NC1=N[N]C(CC(=O)O)=C1 + [H]	99.0
phenyl	O=C(O)Cc1cc(-c2ccccc2)n[nH]1	O=C(O)CC1=CC(c2ccccc2)=N[N]1 + [H]	100.1
dimethylphosphino	CP(C)c1cc(CC(=O)O)[nH]n1	CP(C)C1=N[N]C(CC(=O)O)=C1 + [H]	101.4
4-pyridyl	O=C(O)Cc1cc(-c2ccncc2)n[nH]1	O=C(O)CC1=CC(c2ccncc2)=N[N]1 + [H]	102.8
fluoro	O=C(O)Cc1cc(F)n[nH]1	O=C(O)CC1=CC(F)=N[N]1 + [H]	104.3
H	O=C(O)Cc1ccn[nH]1	O=C(O)CC1=CC=N[N]1 + [H]	107.3
methoxycarbonyl	COC(=O)c1cc(CC(=O)O)[nH]n1	COC(=O)C1=N[N]C(CC(=O)O)=C1 + [H]	109.7

### Deprotonation enthalpy

substituent	molecule	product	deprotonation enthalpy (kcal/mol)
bromo	N#CC(O)CC(=O)CBr	N#C[C-](O)CC(=O)CBr	362.5
chloro	N#CC(O)CC(=O)CCl	N#C[C-](O)CC(=O)CCl	363.3
methylthio	CSCC(=O)CC(O)C#N	CSCC(=O)C[C-](O)C#N	366.6
H	CC(=O)CC(O)C#N	CC(=O)C[C-](O)C#N	367.3
4-methoxyphenyl	COc1ccc(CC(=O)CC(O)C#N)cc1	COc1ccc(CC(=O)C[C-](O)C#N)cc1	367.3
methoxy	COCC(=O)CC(O)C#N	COCC(=O)C[C-](O)C#N	367.5
propargyl	C#CCCC(=O)CC(O)C#N	C#CCCC(=O)C[C-](O)C#N	370.1